**Bond strengths, computed (isolated molecules, 298.15 K, from a machine-learned potential, ±0.5 kcal/mol)**

**C=CCC(C#N)C(C)C**

bond: radicals formed, bond dissociation enthalpy (kcal/mol)
C-C: [CH]=C + [CH2]C(C#N)C(C)C, 101.3
C-C: [CH2]C=C + CC(C)[CH]C#N, 67.6
C-C: C=CC[CH]C(C)C + [C]#N, 120.7
C-C: C=CC[CH]C#N + C[CH]C, 81.1
C-C: C=CCC(C#N)[CH]C + [CH3], 89.6
C-H: [CH]=CCC(C#N)C(C)C + [H], 111.2
C-H: C=[C]CC(C#N)C(C)C + [H], 108.1
C-H: C=C[CH]C(C#N)C(C)C + [H], 86.4
C-H: C=CC[C](C#N)C(C)C + [H], 90.7
C-H: C=CCC(C#N)[C](C)C + [H], 98.1
C-H: [CH2]C(C)C(C#N)CC=C + [H], 102.0

**C=CCC(C#N)CCC(=O)O**

C-C: [CH]=C + [CH2]C(C#N)CCC(=O)O, 101.9
C-C: [CH2]C=C + N#C[CH]CCC(=O)O, 68.1
C-C: C=CC[CH]CCC(=O)O + [C]#N, 121.1
C-C: C=CC[CH]C#N + [CH2]CC(=O)O, 83.3
C-C: [CH2]C(C#N)CC=C + [CH2]C(=O)O, 88.5
C-C: [CH2]CC(C#N)CC=C + O=[C]O, 94.0
C-O: C=CCC(C#N)CC[C]=O + [OH], 110.2
C-H: [CH]=CCC(C#N)CCC(=O)O + [H], 111.1
C-H: C=[C]CC(C#N)CCC(=O)O + [H], 108.6
C-H: C=C[CH]C(C#N)CCC(=O)O + [H], 86.7
C-H: C=CC[C](C#N)CCC(=O)O + [H], 90.9
C-H: C=CCC(C#N)[CH]CC(=O)O + [H], 101.2
C-H: C=CCC(C#N)C[CH]C(=O)O + [H], 95.1
O-H: C=CCC(C#N)CCC([O])=O + [H], 110.7

**C=CCC(C#N)c1ccc(OC)cc1**

C-C: [CH]=C + [CH2]C(C#N)c1ccc(OC)cc1, 102.6
C-C: [CH2]C=C + COc1ccc([CH]C#N)cc1, 55.8
C-C: C=CC[CH]c1ccc(OC)cc1 + [C]#N, 107.6
C-C: C=CC[CH]C#N + COc1cc[c]cc1, 95.9
C-O: C=CCC(C#N)c1cc[c]cc1 + C[O], 102.3
C-O: C=CCC(C#N)c1ccc([O])cc1 + [CH3], 65.6
C-H: [CH]=CCC(C#N)c1ccc(OC)cc1 + [H], 111.6
C-H: C=[C]CC(C#N)c1ccc(OC)cc1 + [H], 109.1
C-H: C=C[CH]C(C#N)c1ccc(OC)cc1 + [H], 87.7
C-H: C=CC[C](C#N)c1ccc(OC)cc1 + [H], 80.6
C-H: C=CCC(C#N)c1[c]cc(OC)cc1 + [H], 112.7
C-H: C=CCC(C#N)c1c[c]c(OC)cc1 + [H], 112.9
C-H: [CH2]Oc1ccc(C(C#N)CC=C)cc1 + [H], 97.9